Geometry and vibrations (computed, isolated molecules, Å, at the energy minimum):

C1C[C@@H]2C[C@@H]2[C@@H](/N=N/[C@@H]2CC[C@@H]3CCS[C@@H]3C2)C1, C15H24N2S

42
C1C[C@@H]2C[C@@H]2[C@@H](/N=N/[C@@H]2CC[C@@H]3CCS[C@@H]3C2)C1 C15H24N2S
C -0.256 -0.860 0.865
H 0.761 1.664 -3.869
C -1.715 1.745 -2.398
C -0.164 0.087 3.203
C -1.071 -0.425 2.091
H -1.649 -1.278 2.454
H 1.810 -0.444 1.322
N -0.485 0.079 -1.179
H -2.379 1.790 -1.545
H 2.512 0.164 3.670
H 2.588 -2.325 5.434
H 3.963 -1.476 4.709
N -0.105 0.302 -0.022
S 2.754 -2.718 3.054
C -1.897 2.823 -3.427
H -2.640 3.583 -3.238
H 1.833 0.006 5.293
C -2.351 1.420 -3.729
H 0.416 -2.845 2.565
H 0.224 2.018 -1.518
H 1.357 0.288 -2.960
H 0.455 0.897 2.809
H 1.567 -1.965 0.485
H 0.217 -0.558 -4.965
H -3.420 1.262 -3.702
C 2.916 -1.737 4.577
H -0.752 0.508 4.019
H -1.251 1.247 -5.566
C 1.126 -2.019 2.607
H -1.016 3.170 -3.950
C 0.732 -1.038 3.733
C -1.591 0.595 -4.757
C 0.448 0.788 -3.295
C -0.393 -0.139 -4.164
C 2.025 -0.528 4.361
H -1.789 0.338 1.787
H -0.739 -0.971 -3.550
H 0.184 -1.607 4.489
H -2.272 -0.127 -5.208
H -0.777 -1.649 0.319
C 1.155 -1.316 1.258
C -0.329 1.250 -2.063

Vibrational wavenumbers, cm⁻¹: 10, 31, 47, 62, 75, 99, 162, 180, 215, 238, 251, 261, 281, 337, 366, 394, 408, 430, 449, 464, 514, 518, 531, 565, 582, 620, 688, 707, 769, 772, 798, 816, 830, 843, 850, 877, 885, 909, 934, 941, 961, 978, 983, 988, 1000, 1022, 1031, 1048, 1050, 1058, 1072, 1086, 1104, 1113, 1120, 1132, 1138, 1143, 1154, 1162, 1175, 1202, 1214, 1222, 1234, 1243, 1252, 1269, 1292, 1299, 1307, 1314, 1333, 1348, 1349, 1356, 1363, 1371, 1374, 1378, 1382, 1386, 1392, 1395, 1405, 1425, 1484, 1490, 1490, 1492, 1492, 1499, 1503, 1510, 1510, 1607, 3021, 3028, 3030, 3034, 3036, 3039, 3042, 3046, 3047, 3050, 3059, 3060, 3080, 3082, 3085, 3088, 3091, 3098, 3100, 3125, 3134, 3155, 3170, 3226
Zero-point energy: 234.9 kcal/mol
Entropy at 298.15 K (vibrations below 60 cm^-1 counted as 60): 545.5 J/(mol K)
Rotational constants (GHz): 1.055, 0.143, 0.134

C1C[C@@H]2C[C@@H]2[C@H](/N=N/[C@H]2CC[C@@H]3CCS[C@@H]3C2)C1, C15H24N2S

42
C1C[C@@H]2C[C@@H]2[C@H](/N=N/[C@H]2CC[C@@H]3CCS[C@@H]3C2)C1 C15H24N2S
H 1.560 2.041 0.529
C -1.453 -4.035 -0.030
H -0.592 -1.066 1.629
S 2.589 3.798 -0.729
H 0.372 4.629 1.038
H -0.745 5.171 -0.220
H 1.466 -3.822 3.096
H 0.094 -2.767 3.393
H -0.656 2.606 0.282
C -0.034 3.127 -0.448
N -0.134 -0.027 -0.376
C -1.583 -4.110 1.465
C 0.890 -2.603 1.410
C 0.198 0.573 -1.679
H -2.493 -2.239 0.703
H 2.313 0.695 -1.268
H 1.771 6.017 -0.348
H 1.668 -1.868 1.619
C -1.552 -2.768 0.768
H -1.863 1.176 -1.599
H 1.094 5.343 -1.836
C -0.955 1.493 -2.116
C 1.359 2.462 -0.454
H -0.765 -5.020 3.224
H -0.490 -4.282 -0.452
C -0.683 2.969 -1.818
H -0.026 3.390 -2.584
C 0.556 -3.422 2.649
N -0.046 -1.262 -0.384
H 1.269 -3.252 0.616
H -1.616 3.534 -1.859
H -2.300 -4.313 -0.639
H 0.154 -5.338 1.770
C 0.155 4.582 -0.030
H -2.554 -4.411 1.833
C -0.398 -4.562 2.306
C -0.352 -1.866 0.922
C 1.491 1.367 -1.518
H 0.344 -0.237 -2.397
H 1.732 1.821 -2.480
H -1.134 1.354 -3.183
C 1.349 5.123 -0.801

Vibrational wavenumbers, cm⁻¹: 11, 34, 40, 62, 69, 96, 164, 174, 212, 224, 257, 276, 284, 343, 362, 386, 396, 422, 444, 471, 517, 521, 549, 585, 633, 638, 673, 707, 735, 759, 793, 824, 838, 856, 868, 884, 892, 910, 933, 935, 948, 951, 972, 981, 1003, 1009, 1030, 1056, 1062, 1070, 1077, 1081, 1095, 1102, 1118, 1129, 1134, 1138, 1154, 1168, 1178, 1205, 1210, 1221, 1232, 1246, 1262, 1275, 1291, 1294, 1312, 1321, 1323, 1340, 1352, 1354, 1359, 1365, 1377, 1379, 1380, 1386, 1389, 1401, 1410, 1426, 1486, 1486, 1490, 1491, 1498, 1502, 1503, 1510, 1514, 1605, 3024, 3028, 3028, 3032, 3039, 3039, 3041, 3046, 3051, 3057, 3062, 3077, 3079, 3081, 3085, 3090, 3090, 3094, 3100, 3124, 3141, 3157, 3169, 3231
Zero-point energy: 235.0 kcal/mol
Entropy at 298.15 K (vibrations below 60 cm^-1 counted as 60): 545.9 J/(mol K)
Rotational constants (GHz): 0.952, 0.156, 0.146

C1CC[C@@]2(CCS[C@@H]3CCC[C@@H]4C[C@@H]43)CCCO[C@H]2C1, C18H30OS

50
C1CC[C@@]2(CCS[C@@H]3CCC[C@@H]4C[C@@H]43)CCCO[C@H]2C1 C18H30OS
O -1.104 1.506 -0.482
C -1.297 -0.772 3.458
C -0.606 2.812 -0.738
H -0.113 -1.744 -0.269
C -0.428 -0.829 2.217
H 1.695 -0.509 -3.500
H -2.021 -1.013 -3.545
H 0.669 2.221 -3.171
H 0.040 0.873 -4.768
C -1.706 -0.024 -3.892
H -0.771 3.369 0.182
H 1.209 -2.556 3.851
H -0.734 -0.172 1.413
H -0.874 -1.897 5.242
H -2.364 0.247 -4.718
H -2.876 1.040 -2.401
H -1.585 1.974 -3.136
C 0.647 -0.483 -3.189
C -1.356 -1.961 2.538
C 1.114 1.818 -2.259
H -2.135 -0.092 3.389
H 1.459 2.522 -0.242
H 1.041 0.388 4.635
C 0.526 0.429 -1.959
C -0.956 0.603 -1.578
C 0.866 2.798 -1.114
H 1.298 -2.322 -1.141
H -1.332 -0.345 -1.187
H 1.533 -0.026 2.207
H 1.260 -0.913 5.797
H -1.149 -0.191 5.514
C -0.256 -0.093 -4.354
H -2.232 -2.096 1.920
H 0.383 -1.504 -2.899
C 1.314 -0.177 -0.781
S 1.771 -2.152 1.129
C 1.491 -1.506 3.733
H 2.382 -0.138 -1.017
H -0.146 -0.823 -5.158
H 1.173 3.805 -1.402
H -1.191 3.294 -1.528
C 0.960 -1.607 -0.392
C 1.064 -1.002 2.356
H -0.906 -2.878 2.895
C 0.834 -0.670 4.823
H 2.579 -1.461 3.803
H 1.165 0.458 0.091
H 2.185 1.716 -2.451
C -1.846 0.984 -2.757
C -0.674 -0.902 4.838

Vibrational wavenumbers, cm⁻¹: 15, 36, 44, 81, 97, 107, 154, 168, 176, 202, 217, 227, 256, 275, 292, 321, 340, 348, 376, 381, 392, 427, 429, 441, 461, 488, 540, 544, 580, 593, 610, 721, 729, 741, 770, 791, 805, 823, 847, 852, 872, 875, 878, 883, 908, 910, 940, 944, 951, 960, 974, 980, 998, 1017, 1035, 1036, 1053, 1063, 1078, 1083, 1084, 1098, 1100, 1124, 1128, 1140, 1152, 1158, 1167, 1176, 1195, 1201, 1212, 1223, 1238, 1242, 1253, 1258, 1271, 1277, 1294, 1297, 1313, 1320, 1348, 1350, 1355, 1361, 1368, 1372, 1375, 1377, 1378, 1381, 1390, 1393, 1399, 1403, 1409, 1415, 1428, 1476, 1485, 1486, 1489, 1490, 1496, 1498, 1500, 1502, 1504, 1511, 1515, 1520, 3009, 3018, 3018, 3023, 3028, 3028, 3030, 3032, 3035, 3036, 3040, 3046, 3047, 3058, 3065, 3071, 3078, 3078, 3083, 3083, 3086, 3090, 3095, 3103, 3106, 3120, 3131, 3156, 3166, 3221
Zero-point energy: 286.2 kcal/mol
Entropy at 298.15 K (vibrations below 60 cm^-1 counted as 60): 578.7 J/(mol K)
Rotational constants (GHz): 0.562, 0.181, 0.170

C1CC[C@@]2(CCS[C@@H]3CCC[C@H]4C[C@@H]43)CCCO[C@H]2C1, C18H30OS

50
C1CC[C@@]2(CCS[C@@H]3CCC[C@H]4C[C@@H]43)CCCO[C@H]2C1 C18H30OS
O 3.200 -0.397 2.380
C -4.485 -2.242 -1.361
H -0.014 -0.610 0.920
C -4.586 -1.365 -2.657
H 1.340 2.782 0.354
H -5.137 -3.111 -1.438
H -4.851 -1.661 -0.512
H 1.312 0.043 2.769
C 0.021 2.198 1.934
H -5.267 -0.531 -2.485
C -2.583 -0.428 -1.611
H 5.072 -0.881 1.854
H -2.559 -1.706 -3.312
C 2.370 1.881 2.860
C -2.357 0.355 -2.880
H 1.566 -0.986 -1.667
C -1.997 -1.600 -0.860
C 0.647 -0.790 -1.115
H -2.824 1.331 -2.897
H -3.334 0.069 -1.004
C 4.005 -0.137 0.117
H -2.721 -3.409 -1.828
H 3.330 1.887 0.081
H -4.979 -1.945 -3.493
C 2.919 0.898 -0.139
H -3.088 -3.344 -0.120
C 1.019 2.597 3.034
C 4.345 -0.115 1.594
H 4.766 0.860 1.865
H 4.896 0.085 -0.473
H -1.876 -1.362 0.198
H 0.035 1.748 -0.182
H 1.488 -1.480 0.729
H 3.036 2.481 2.237
H 0.599 2.356 4.011
H 0.188 0.100 -1.548
H -1.418 0.288 -3.411
C -3.053 -2.742 -1.028
C 1.683 0.675 0.745
H -0.544 1.314 2.240
C 0.750 1.903 0.628
H -0.712 2.992 1.787
C -3.172 -0.909 -2.902
H 3.667 -1.138 -0.158
C 0.931 -0.614 0.370
H 1.174 3.676 3.016
C 2.126 0.522 2.219
S -0.416 -2.204 -1.493
H 2.622 0.921 -1.189
H 2.866 1.744 3.821

Vibrational wavenumbers, cm⁻¹: 15, 20, 41, 76, 96, 116, 130, 166, 180, 188, 209, 232, 234, 258, 280, 310, 322, 357, 362, 375, 400, 411, 449, 471, 480, 491, 514, 546, 562, 564, 629, 683, 728, 743, 767, 778, 786, 817, 839, 851, 864, 868, 877, 882, 890, 892, 927, 941, 951, 974, 994, 1003, 1003, 1022, 1023, 1032, 1040, 1063, 1067, 1085, 1088, 1101, 1112, 1122, 1132, 1139, 1155, 1161, 1178, 1180, 1199, 1208, 1209, 1220, 1238, 1240, 1249, 1261, 1280, 1283, 1286, 1294, 1297, 1318, 1323, 1329, 1331, 1335, 1349, 1360, 1365, 1367, 1373, 1377, 1385, 1391, 1402, 1404, 1406, 1424, 1449, 1469, 1483, 1487, 1491, 1491, 1495, 1497, 1501, 1504, 1508, 1509, 1516, 1521, 2990, 3017, 3022, 3026, 3030, 3030, 3036, 3037, 3037, 3042, 3046, 3049, 3050, 3052, 3068, 3072, 3075, 3080, 3080, 3087, 3088, 3091, 3096, 3102, 3103, 3105, 3106, 3123, 3126, 3218
Zero-point energy: 285.5 kcal/mol
Entropy at 298.15 K (vibrations below 60 cm^-1 counted as 60): 584.2 J/(mol K)
Rotational constants (GHz): 0.616, 0.155, 0.142